Calculated acidities (gas phase, 298.15 K, from a machine-learned potential, ±0.02 eV)

ONc1cc(F)cc(COc2cnc3ocnc3n2)c1C(F)(F)F:

| ion formed | atom | deprotonation enthalpy (eV) |
| --- | --- | --- |
| O[N-]c1cc(F)cc(COc2cnc3ocnc3n2)c1C(F)(F)F | N | 14.689 |
| [O-]Nc1cc(F)cc(COc2cnc3ocnc3n2)c1C(F)(F)F | O | 14.847 |

COC(=O)c1nncn1COB(O)O:

| ion formed | atom | deprotonation enthalpy (eV) |
| --- | --- | --- |
| COC(=O)c1nncn1COB([O-])O | O | 14.976 |

CN1CC(C(F)(F)F)CC1=O:

| ion formed | atom | deprotonation enthalpy (eV) |
| --- | --- | --- |
| CN1CC(C(F)(F)F)[CH-]C1=O | C | 15.804 |

O=C1CC(O)CN1Br:

| ion formed | atom | deprotonation enthalpy (eV) |
| --- | --- | --- |
| O=C1[CH-]C(O)CN1Br | C | 15.308 |
| O=C1CC([O-])CN1Br | O | 15.433 |

CC(=O)Oc1cccc2ccc(C(C)(C)C)cc12:

| ion formed | atom | deprotonation enthalpy (eV) |
| --- | --- | --- |
| [CH2-]C(=O)Oc1cccc2ccc(C(C)(C)C)cc12 | C | 15.604 |

CS(=O)CCN=O:

| ion formed | atom | deprotonation enthalpy (eV) |
| --- | --- | --- |
| CS(=O)[CH-]CN=O | C | 15.721 |
| [CH2-]S(=O)CCN=O | C | 15.885 |